**Conformers, calculated (gas phase, atoms numbered as in the SMILES, hydrogens last, ±0.1 kcal/mol)**

CO[C@@](O)(CC(C)=O)C[Si](C)(C)C:

conformer	shape	relative energy (kcal/mol)
1	C1-O2-C3-O4 60°; O2-C3-O4-H17 73°; O2-C3-C5-C6 -54°; C3-C5-C6-C7 118°; O2-C3-C9-Si10 -169°; hydrogen bond O4-H···O8 1.96 Å	0.00
2	C1-O2-C3-O4 57°; O2-C3-O4-H17 74°; O2-C3-C5-C6 -57°; C3-C5-C6-C7 121°; O2-C3-C9-Si10 -57°; hydrogen bond O4-H···O8 1.92 Å	0.58
3	C1-O2-C3-O4 -56°; O2-C3-O4-H17 165°; O2-C3-C5-C6 180°; C3-C5-C6-C7 -143°; O2-C3-C9-Si10 60°; hydrogen bond O4-H···O8 1.92 Å	2.38
4	C1-O2-C3-O4 58°; O2-C3-O4-H17 172°; O2-C3-C5-C6 -175°; C3-C5-C6-C7 -164°; O2-C3-C9-Si10 -58°; hydrogen bond O4-H···O8 2.03 Å	2.39

CO[C@@](O)(CC(C)C)C1CC1:

conformer	shape	relative energy (kcal/mol)
1	C1-O2-C3-O4 -58°; O2-C3-O4-H15 -69°; O2-C3-C5-C6 67°; C3-C5-C6-C7 167°; O2-C3-C9-C10 -29°	0.00
2	C1-O2-C3-O4 -62°; O2-C3-O4-H15 -71°; O2-C3-C5-C6 53°; C3-C5-C6-C7 90°; O2-C3-C9-C10 -28°	0.14
3	C1-O2-C3-O4 62°; O2-C3-O4-H15 70°; O2-C3-C5-C6 -42°; C3-C5-C6-C7 -179°; O2-C3-C9-C10 96°	0.58
4	C1-O2-C3-O4 65°; O2-C3-O4-H15 65°; O2-C3-C5-C6 64°; C3-C5-C6-C7 -145°; O2-C3-C9-C10 95°	0.74
5	C1-O2-C3-O4 -66°; O2-C3-O4-H15 -50°; O2-C3-C5-C6 167°; C3-C5-C6-C7 -167°; O2-C3-C9-C10 77°	1.94

CO[C@@](O)(CC(F)(F)F)C1CC1:

conformer	shape	relative energy (kcal/mol)
1	C1-O2-C3-O4 -59°; O2-C3-O4-H16 -71°; O2-C3-C5-C6 62°; C3-C5-C6-F7 67°; O2-C3-C10-C11 42°	0.00
2	C1-O2-C3-O4 63°; O2-C3-O4-H16 64°; O2-C3-C5-C6 180°; C3-C5-C6-F7 173°; O2-C3-C10-C11 89°	1.04
3	C1-O2-C3-O4 -61°; O2-C3-O4-H16 -54°; O2-C3-C5-C6 61°; C3-C5-C6-F7 -58°; O2-C3-C10-C11 93°	1.45
4	C1-O2-C3-O4 31°; O2-C3-O4-H16 70°; O2-C3-C5-C6 -56°; C3-C5-C6-F7 -164°; O2-C3-C10-C11 -50°	3.06
5	C1-O2-C3-O4 68°; O2-C3-O4-H16 -70°; O2-C3-C5-C6 66°; C3-C5-C6-F7 63°; O2-C3-C10-C11 101°	3.16

CO[C@@](O)(CC(F)(F)F)[C@@H]1CO1:

conformer	shape	relative energy (kcal/mol)
1	C1-O2-C3-O4 -54°; O2-C3-O4-H16 -78°; O2-C3-C5-C6 52°; C3-C5-C6-F7 54°; O2-C3-C10-C11 161°; hydrogen bond O4-H···O12 2.05 Å	0.00
2	C1-O2-C3-O4 58°; O2-C3-O4-H16 -91°; O2-C3-C5-C6 168°; C3-C5-C6-F7 -69°; O2-C3-C10-C11 160°; hydrogen bond O4-H···O12 2.06 Å	0.40
3	C1-O2-C3-O4 59°; O2-C3-O4-H16 -95°; O2-C3-C5-C6 65°; C3-C5-C6-F7 178°; O2-C3-C10-C11 167°; hydrogen bond O4-H···O12 2.00 Å	0.61
4	C1-O2-C3-O4 57°; O2-C3-O4-H16 -91°; O2-C3-C5-C6 -51°; C3-C5-C6-F7 -48°; O2-C3-C10-C11 166°; hydrogen bond O4-H···O12 2.05 Å	2.39
5	C1-O2-C3-O4 62°; O2-C3-O4-H16 60°; O2-C3-C5-C6 -51°; C3-C5-C6-F7 -164°; O2-C3-C10-C11 153°	2.88

CO[C@@](O)(CC(F)(F)F)[N+](=O)[O-]:

conformer	shape	relative energy (kcal/mol)
1	C1-O2-C3-O4 51°; O2-C3-O4-H16 -109°; O2-C3-C5-C6 -175°; C3-C5-C6-F7 74°; O2-C3-N10-O11 113°; hydrogen bond O4-H···O11 1.87 Å	0.00
2	C1-O2-C3-O4 46°; O2-C3-O4-H16 -101°; O2-C3-C5-C6 -70°; C3-C5-C6-F7 -180°; O2-C3-N10-O11 -67°; hydrogen bond O4-H···O12 1.89 Å	1.51
3	C1-O2-C3-O4 172°; O2-C3-O4-H16 -52°; O2-C3-C5-C6 -54°; C3-C5-C6-F7 -175°; O2-C3-N10-O11 72°	2.41
4	C1-O2-C3-O4 -177°; O2-C3-O4-H16 -67°; O2-C3-C5-C6 -168°; C3-C5-C6-F7 -47°; O2-C3-N10-O11 86°	2.78
5	C1-O2-C3-O4 39°; O2-C3-O4-H16 86°; O2-C3-C5-C6 -64°; C3-C5-C6-F7 -52°; O2-C3-N10-O11 -3°	4.23